Bonds broken and formed, computed (gas phase, 298.15 K, bond dissociation enthalpies in kcal/mol, ±0.5 kcal/mol)

CCOc1ccoc1C(F)F + [H][H] (hydrogen) → COc1ccoc1C(F)F + C (methane)
Broken: C-C in CCOc1ccoc1C(F)F 89.5, H-H in [H][H] (hydrogen) 104.1
Formed: C-H in COc1ccoc1C(F)F 98.1, C-H in C (methane) 104.7
ΔH = 193.6 - 202.8 = -9.2 kcal/mol